**Conformers of C=C[C@@]1(CO[C@@H]2CCC[C@@H]3SC[C@@H]4CC[C@H]4[C@H]32)SCC[C@@H]1OC, computed (gas phase, atoms numbered as in the SMILES, hydrogens last, ±0.1 kcal/mol)**

conformer	shape	energy above the lowest (kcal/mol)
1	C1-C2-C3-C4 114°; C2-C3-C4-O5 -68°; C3-C4-O5-C6 148°; C4-O5-C6-C7 -87°; C20-C21-O22-C23 88°	0.00
2	C1-C2-C3-C4 116°; C2-C3-C4-O5 53°; C3-C4-O5-C6 170°; C4-O5-C6-C7 -83°; C20-C21-O22-C23 78°	0.11
3	C1-C2-C3-C4 -140°; C2-C3-C4-O5 44°; C3-C4-O5-C6 85°; C4-O5-C6-C7 -106°; C20-C21-O22-C23 80°	1.26
4	C1-C2-C3-C4 114°; C2-C3-C4-O5 54°; C3-C4-O5-C6 -169°; C4-O5-C6-C7 76°; C20-C21-O22-C23 79°	1.71
5	C1-C2-C3-C4 117°; C2-C3-C4-O5 41°; C3-C4-O5-C6 92°; C4-O5-C6-C7 -110°; C20-C21-O22-C23 81°	2.76